Geometry, computed (gas phase, Å, at the energy minimum)

29
C10H13N3O2S
H -0.2847 0.4791 2.8483
H 4.1279 -1.5897 0.0600
C -3.3820 0.7473 -0.7911
N 4.0801 -1.1373 -0.8429
C -0.5209 -1.2064 -1.9416
H -0.4970 2.5545 4.2178
H 0.3393 1.8848 1.9667
S -4.0611 0.1631 -2.2190
H 2.5699 0.1880 -0.3408
C -2.0992 0.2443 -0.6933
N -2.7786 -0.7118 -2.7187
N 1.6826 -1.5859 -0.9337
C -1.1971 2.3533 3.4088
H 0.8389 -0.1051 0.9790
H 2.7319 -0.1649 -2.0677
O 1.8369 -2.4516 -2.0594
H -3.8990 1.3983 -0.1066
H -2.0908 1.8967 3.8284
C -1.1195 0.4320 0.3300
C 0.0926 -0.1809 0.2041
H -1.4731 3.2978 2.9453
C -0.5597 1.4358 2.3969
H 1.8168 -3.3255 -1.6619
H 4.2886 -1.8321 -1.5460
C 2.7725 -0.5970 -1.0645
C -1.7970 -0.5855 -1.8179
C 0.3882 -0.9902 -0.9485
O -1.5116 1.2118 1.3628
H -0.2949 -1.8229 -2.7945

Structure: CCOc1cc(N(O)CN)cc2nscc12